# Geometry (calculated, gas phase, Å, at the energy minimum)

## N#CC[C@@H]1CC[C@@H](CCl)C1, C8H12ClN

Rotational constants (GHz): 2.437, 0.577, 0.557

22
N#CC[C@@H]1CC[C@@H](CCl)C1 C8H12ClN
C -1.813 1.754 -1.655
C -1.880 1.539 -0.208
H -1.890 2.514 0.279
N -1.736 1.905 -2.798
H 1.716 0.045 1.452
H 2.595 0.242 -0.062
C 1.065 -2.350 0.689
H 0.869 2.181 0.655
C -0.711 0.697 0.304
C 0.869 -1.115 -0.168
H -0.864 -0.631 -1.389
Cl 0.354 -2.162 2.327
H -2.830 1.053 0.017
C -0.610 -0.694 -0.329
C 0.671 1.297 0.051
H 1.275 -1.378 -1.147
C 1.602 0.130 0.370
H 0.579 -3.219 0.254
H -1.294 -1.404 0.136
H 0.758 1.579 -1.002
H 2.119 -2.566 0.842
H -0.845 0.583 1.382

## N#CC[C@@H]1CC[C@@H](OC(F)(F)F)C1, C8H10F3NO

Rotational constants (GHz): 2.092, 0.374, 0.368

23
N#CC[C@@H]1CC[C@@H](OC(F)(F)F)C1 C8H10F3NO
F 2.022 1.027 2.818
H -0.360 0.191 2.300
O 1.804 0.198 0.760
H 1.085 0.690 -1.641
H 0.718 1.969 0.643
C -1.389 -1.132 -1.974
H -1.716 -2.171 -1.930
H -1.449 0.929 1.122
C -0.576 0.285 1.239
H -1.006 -0.950 -2.978
H -1.859 -1.347 0.568
C 2.614 0.786 1.640
H -0.554 1.263 -1.302
F 3.077 1.966 1.207
C 0.570 0.907 0.461
F 3.649 -0.008 1.853
H 0.505 -1.558 -1.120
C -2.558 -0.276 -1.765
C -0.808 -1.059 0.535
N -3.455 0.424 -1.555
C -0.310 -0.863 -0.921
C 0.231 0.576 -0.978
H -0.235 -1.847 1.019

## N#CC[C@@H]1CC[C@H](S)C1, C7H11NS

Rotational constants (GHz): 2.513, 0.764, 0.712

20
N#CC[C@@H]1CC[C@H](S)C1 C7H11NS
C 0.306 1.286 -0.350
N -2.887 -0.255 -1.558
H -0.121 0.911 1.741
C 0.073 -0.928 0.662
C 1.391 0.330 -0.880
H -0.482 -1.463 -0.114
H 1.535 -2.561 -1.310
S 2.370 -2.255 -0.309
H 0.739 2.205 0.044
C 1.513 -0.747 0.197
C -1.954 0.647 0.718
H 2.339 0.820 -1.089
C -0.431 0.513 0.773
H 2.115 -0.371 1.029
H -2.420 0.092 1.532
C -2.497 0.148 -0.547
H -0.012 -1.490 1.590
H -2.248 1.692 0.823
H -0.381 1.569 -1.147
H 1.053 -0.143 -1.804

## N#CC[C@@H]1CC[C@H](c2ccc([N+](=O)[O-])cc2)C1, C13H14N2O2

Rotational constants (GHz): 1.177, 0.212, 0.191

31
N#CC[C@@H]1CC[C@H](c2ccc([N+](=O)[O-])cc2)C1 C13H14N2O2
O -4.150 2.481 -2.846
H 2.239 -0.501 -0.921
H 2.116 -3.556 -0.358
C -1.367 0.398 -0.683
C 2.064 -1.768 0.876
C 1.485 -0.835 -0.209
H -1.511 -0.649 -0.448
H -0.913 4.140 -1.543
H 3.151 -1.703 0.890
H 1.617 1.054 0.815
H 1.173 -2.066 2.871
H 2.166 -3.882 1.371
C -0.216 1.063 -0.246
C 0.837 0.337 0.545
C 1.723 -3.240 0.609
C -1.022 3.097 -1.293
C -2.339 1.063 -1.414
C 0.335 -0.328 1.831
C 1.488 -1.253 2.216
C -0.060 2.413 -0.561
H 0.713 -1.357 -0.778
H -0.561 -0.912 1.616
N -0.875 -3.569 0.598
C -2.147 2.405 -1.708
H -3.232 0.564 -1.755
H 2.253 -0.686 2.748
H 0.826 2.937 -0.229
N -3.170 3.116 -2.483
H 0.086 0.396 2.606
O -2.981 4.300 -2.720
C 0.276 -3.459 0.603